Molecules relaxed and distorted, computed positions (Å). Atoms in the order of the SMILES, hydrogens last

## C=C[C@H](N/C=C\[S@@](C)=O)C(F)F

Relaxed:
23
positions
C 1.86 0.80 -1.79
C 1.67 1.69 -0.82
C 0.74 1.47 0.35
N 0.04 0.21 0.32
C 0.50 -0.84 1.06
C 0.19 -2.14 0.87
S -0.75 -2.69 -0.51
C -2.40 -2.48 0.19
O -0.65 -1.65 -1.58
C -0.28 2.59 0.44
F -0.96 2.50 1.61
F 0.35 3.79 0.44
H 2.55 1.03 -2.60
H 1.36 -0.15 -1.82
H 2.19 2.64 -0.83
H 1.31 1.53 1.28
H -0.36 -0.07 -0.57
H 1.16 -0.58 1.88
H 0.60 -2.90 1.51
H -2.51 -1.45 0.51
H -2.50 -3.16 1.04
H -3.11 -2.73 -0.59
H -1.00 2.58 -0.38

0.43 eV higher:
23
positions
C 1.84 0.80 -1.78
C 1.67 1.68 -0.83
C 0.78 1.48 0.36
N 0.05 0.20 0.36
C 0.50 -0.84 1.10
C 0.18 -2.13 0.86
S -0.74 -2.74 -0.51
C -2.38 -2.46 0.19
O -0.63 -1.67 -1.58
C -0.29 2.56 0.44
F -0.93 2.48 1.56
F 0.34 3.77 0.46
H 2.56 1.04 -2.61
H 1.35 -0.16 -1.83
H 2.19 2.64 -0.81
H 1.36 1.49 1.29
H -0.37 -0.06 -0.58
H 1.16 -0.58 1.87
H 0.61 -2.94 1.49
H -2.53 -1.44 0.55
H -2.50 -3.16 0.99
H -3.13 -2.76 -0.59
H -1.01 2.55 -0.35

## [SiH3]/C=C/C[SiH3]

Relaxed:
15
positions
Si 0.20 1.20 2.53
C 0.01 1.05 0.70
C 0.57 0.06 -0.01
C 0.43 -0.15 -1.48
Si -0.76 -1.55 -1.84
H -1.12 1.16 3.21
H 0.85 2.47 2.90
H 1.02 0.07 3.00
H -0.58 1.79 0.15
H 1.16 -0.69 0.52
H 0.07 0.76 -1.97
H 1.40 -0.40 -1.92
H -2.12 -1.17 -1.39
H -0.34 -2.76 -1.11
H -0.79 -1.84 -3.29

0.18 eV higher:
15
positions
Si 0.15 1.17 2.53
C 0.01 1.06 0.72
C 0.56 0.03 0.01
C 0.46 -0.15 -1.49
Si -0.80 -1.51 -1.83
H -1.13 1.16 3.17
H 0.85 2.46 2.89
H 1.03 0.06 3.01
H -0.62 1.77 0.19
H 1.15 -0.69 0.48
H 0.05 0.75 -1.97
H 1.40 -0.39 -1.97
H -2.11 -1.17 -1.38
H -0.37 -2.76 -1.12
H -0.84 -1.85 -3.30

## C=C(/C=C/C(=O)O)c1ccco1

Relaxed:
20
positions
C -1.10 -0.77 2.20
C -0.47 -0.36 1.08
C 0.32 0.87 1.13
C 0.75 1.59 0.09
C 1.50 2.84 0.34
O 1.81 3.28 1.41
O 1.83 3.45 -0.82
C -0.59 -1.12 -0.16
C 0.21 -1.27 -1.26
C -0.42 -2.24 -2.09
C -1.55 -2.62 -1.44
O -1.67 -1.95 -0.26
H -1.01 -0.20 3.11
H -1.72 -1.65 2.21
H 0.54 1.25 2.12
H 0.55 1.33 -0.94
H 2.31 4.25 -0.57
H 1.14 -0.77 -1.44
H -0.08 -2.61 -3.04
H -2.34 -3.31 -1.66

1.40 eV higher:
20
positions
C -1.07 -0.76 2.18
C -0.46 -0.33 1.17
C 0.30 0.92 1.11
C 0.73 1.60 0.12
C 1.46 2.87 0.36
O 1.79 3.29 1.39
O 1.83 3.37 -0.85
C -0.62 -1.14 -0.14
C 0.23 -1.32 -1.31
C -0.37 -2.30 -2.11
C -1.55 -2.61 -1.48
O -1.67 -1.91 -0.21
H -1.00 -0.20 3.09
H -1.73 -1.68 2.19
H 0.56 1.25 2.14
H 0.57 1.38 -0.94
H 2.26 4.28 -0.60
H 1.10 -0.79 -1.39
H -0.13 -2.68 -3.06
H -2.31 -3.36 -1.71

## C=C[C@H]([S@](C)=O)S(C)(=O)=O

1.13 eV higher:
20
positions
C -0.66 -2.20 -0.36
C -0.08 -1.19 0.13
C -0.16 0.22 -0.56
S 1.39 1.07 -0.52
C 2.33 -0.13 -1.44
O 1.89 1.02 0.88
S -1.51 1.28 0.23
C -1.14 1.12 2.01
O -2.70 0.60 -0.11
O -1.18 2.52 -0.28
H -0.67 -3.18 0.10
H -1.29 -2.18 -1.23
H 0.47 -1.27 0.98
H -0.53 0.15 -1.52
H 3.35 0.28 -1.45
H 1.91 -0.12 -2.39
H 2.28 -1.13 -0.90
H -1.42 0.18 2.26
H -0.14 1.36 2.11
H -1.90 1.85 2.39

Relaxed:
20
positions
C -0.74 -2.24 -0.40
C -0.11 -1.17 0.08
C -0.20 0.18 -0.55
S 1.40 1.08 -0.48
C 2.32 -0.13 -1.44
O 1.87 0.97 0.92
S -1.48 1.22 0.20
C -1.18 1.11 1.93
O -2.73 0.59 -0.10
O -1.23 2.56 -0.23
H -0.66 -3.20 0.09
H -1.36 -2.18 -1.29
H 0.49 -1.23 0.98
H -0.52 0.14 -1.59
H 3.35 0.24 -1.47
H 1.91 -0.18 -2.45
H 2.28 -1.10 -0.95
H -1.39 0.10 2.26
H -0.15 1.40 2.12
H -1.88 1.81 2.38